## Reaction energies, computed (gas phase, 298.15 K, ±0.7 kcal/mol)

{"reaction": "CC(=O)OCOCc1ccccc1 + chlorine, ClCl -> CC(=O)OC(Cl)OCc1ccccc1 + hydrogen chloride, Cl", "type": "chlorination of a saturated carbon", "heat_of_reaction_kcal_per_mol": -30.8}
{"reaction": "CC(C)(C)COCC#N + chlorine, ClCl -> CC(C)(C)COC(Cl)C#N + hydrogen chloride, Cl", "type": "chlorination of a saturated carbon", "heat_of_reaction_kcal_per_mol": -27.6}
{"reaction": "CC(C)(C)COCC(=O)O + chlorine, ClCl -> CC(C)(CCl)COCC(=O)O + hydrogen chloride, Cl", "type": "chlorination of a saturated carbon", "heat_of_reaction_kcal_per_mol": -28.8}
{"reaction": "CC(C)(C)COCC(C)(C)C + chlorine, ClCl -> CC(C)(C)COC(Cl)C(C)(C)C + hydrogen chloride, Cl", "type": "chlorination of a saturated carbon", "heat_of_reaction_kcal_per_mol": -34.6}
{"reaction": "CC(C)(C)COCCO + methane, C -> neopentane, CC(C)(C)C + COCCO", "type": "exchange of groups with methane", "heat_of_reaction_kcal_per_mol": 5.6}
{"reaction": "CC(C)(C)COCCc1ccccc1 + methane, C -> isobutane, CC(C)C + CCOCCc1ccccc1", "type": "exchange of groups with methane", "heat_of_reaction_kcal_per_mol": 5.7}